**Acidities of CSc1cc2ccc(S)cc2o1 (computed, isolated molecules, 298.15 K, from a machine-learned potential, ±0.5 kcal/mol)**

ion formed: atom; deprotonation enthalpy (kcal/mol)
CSc1cc2ccc([S-])cc2o1: S; 335.3